Relaxed molecules: calculated positions (nm); atoms in the order of the SMILES, hydrogens last

C1: at (0.2399, 0.1113, -0.1978)
C2: at (0.1563, 0.0093, -0.1789)
C3: at (0.0393, -0.0216, -0.2668)
C4: at (-0.0942, -0.0160, -0.1910)
C5: at (-0.1050, -0.1225, -0.0868)
O6: at (-0.1318, -0.2436, -0.1461)
C7: at (-0.0888, -0.1091, 0.0453)
C8: at (-0.0539, 0.0160, 0.1176)
C9: at (0.0698, 0.0159, 0.2111)
C10: at (-0.0082, 0.1081, 0.3072)
C11: at (-0.1382, 0.0581, 0.2407)
H12: at (0.2279, 0.1788, -0.2815)
H13: at (0.3226, 0.1295, -0.1306)
H14: at (0.1711, -0.0561, -0.0935)
H15: at (0.0503, -0.1216, -0.3096)
H16: at (0.0364, 0.0492, -0.3498)
H17: at (-0.1064, 0.0822, -0.1458)
H18: at (-0.1761, -0.0306, -0.2616)
H19: at (-0.1318, -0.3115, -0.0782)
H20: at (-0.0997, -0.1981, 0.1071)
H21: at (-0.0456, 0.1001, 0.0489)
H22: at (0.0843, -0.0830, 0.2549)
H23: at (0.1643, 0.0510, 0.1699)
H24: at (0.0101, 0.2130, 0.2846)
H25: at (0.0037, 0.0922, 0.4141)
H26: at (-0.1769, -0.0299, 0.2920)
H27: at (-0.2194, 0.1287, 0.2248)

Bonds of each atom but hydrogen, with their lengths:
C1: C2 0.1332, H12 0.1082, H13 0.1081
C2: C1 0.1332, C3 0.1496, H14 0.1086
C3: C2 0.1496, C4 0.1536, H15 0.1093, H16 0.1091
C4: C3 0.1536, C5 0.1494, H17 0.1088, H18 0.1091
C5: C4 0.1494, O6 0.1375, C7 0.1338
O6: C5 0.1375, H19 0.0960
C7: C5 0.1338, C8 0.1486, H20 0.1089
C8: C7 0.1486, C9 0.1551, C11 0.1550, H21 0.1089
C9: C8 0.1551, C10 0.1543, H22 0.1091, H23 0.1089
C10: C9 0.1543, C11 0.1543, H24 0.1089, H25 0.1087
C11: C8 0.1550, C10 0.1543, H26 0.1090, H27 0.1088

Double bonds: C1=C2, C5=C7

SMILES: C=CCC/C(O)=C\C1CCC1

N1: at (-0.3450, 0.0961, -0.2855)
C2: at (-0.2936, 0.1502, -0.1968)
C3: at (-0.2338, 0.2205, -0.0880)
C4: at (-0.1311, 0.1769, -0.0128)
C5: at (-0.0544, 0.0526, -0.0191)
C6: at (-0.0764, -0.0501, -0.1119)
C7: at (0.0018, -0.1645, -0.1087)
C8: at (0.1029, -0.1787, -0.0141)
C9: at (0.1280, -0.0778, 0.0795)
Si10: at (0.2659, -0.0933, 0.2040)
C11: at (0.0478, 0.0365, 0.0752)
H12: at (-0.2773, 0.3170, -0.0667)
H13: at (-0.0994, 0.2447, 0.0656)
H14: at (-0.1543, -0.0415, -0.1861)
H15: at (-0.0163, -0.2432, -0.1805)
H16: at (0.1624, -0.2691, -0.0132)
H17: at (0.3886, -0.0274, 0.1548)
H18: at (0.2948, -0.2360, 0.2272)
H19: at (0.2256, -0.0284, 0.3303)
H20: at (0.0640, 0.1160, 0.1471)

Bonds of each atom but hydrogen, with their lengths:
N1: C2 0.1159
C2: N1 0.1159, C3 0.1427
C3: C2 0.1427, C4 0.1345, H12 0.1080
C4: C3 0.1345, C5 0.1462, H13 0.1084
C5: C4 0.1462, C6 0.1402, C11 0.1400
C6: C5 0.1402, C7 0.1386, H14 0.1079
C7: C6 0.1386, C8 0.1392, H15 0.1081
C8: C7 0.1392, C9 0.1399, H16 0.1082
C9: C8 0.1399, Si10 0.1864, C11 0.1397
Si10: C9 0.1864, H17 0.1477, H18 0.1474, H19 0.1476
C11: C5 0.1400, C9 0.1397, H20 0.1084

Double bond: C3=C4
Triple bond: N1#C2
Aromatic bonds: C5:C6, C5:C11, C6:C7, C7:C8, C8:C9, C9:C11

SMILES: N#C/C=C\c1cccc([SiH3])c1

C1: at (0.0669, 0.0927, 0.4160)
C2: at (0.0504, 0.1932, 0.3033)
N3: at (0.0361, 0.1291, 0.1738)
C4: at (0.1431, 0.0856, 0.1053)
O5: at (0.2586, 0.0973, 0.1437)
C6: at (0.1160, 0.0153, -0.0281)
N7: at (0.2036, 0.0604, -0.1338)
O8: at (-0.0189, 0.0360, -0.0631)
C9: at (-0.0776, -0.0526, -0.1503)
C10: at (-0.2159, -0.0415, -0.1623)
C11: at (-0.2848, -0.1272, -0.2467)
C12: at (-0.2164, -0.2245, -0.3192)
C13: at (-0.0785, -0.2338, -0.3070)
C14: at (-0.0076, -0.1478, -0.2234)
H15: at (0.1553, 0.0315, 0.3986)
H16: at (0.0789, 0.1442, 0.5112)
H17: at (-0.0200, 0.0274, 0.4229)
H18: at (0.1375, 0.2581, 0.2983)
H19: at (-0.0376, 0.2553, 0.3192)
H20: at (-0.0542, 0.1148, 0.1321)
H21: at (0.1344, -0.0913, -0.0112)
H22: at (0.2988, 0.0548, -0.0993)
H23: at (0.1852, 0.1585, -0.1513)
H24: at (-0.2675, 0.0344, -0.1052)
H25: at (-0.3921, -0.1182, -0.2556)
H26: at (-0.2700, -0.2913, -0.3848)
H27: at (-0.0241, -0.3077, -0.3641)
H28: at (0.1000, -0.1524, -0.2189)

Bonds of each atom but hydrogen, with their lengths:
C1: C2 0.1519, H15 0.1089, H16 0.1089, H17 0.1089
C2: C1 0.1519, N3 0.1452, H18 0.1087, H19 0.1089
N3: C2 0.1452, C4 0.1343, H20 0.1005
C4: N3 0.1343, O5 0.1223, C6 0.1532
O5: C4 0.1223
C6: C4 0.1532, N7 0.1445, O8 0.1409, H21 0.1095
N7: C6 0.1445, H22 0.1014, H23 0.1013
O8: C6 0.1409, C9 0.1375
C9: O8 0.1375, C10 0.1393, C14 0.1389
C10: C9 0.1393, C11 0.1386, H24 0.1081
C11: C10 0.1386, C12 0.1393, H25 0.1080
C12: C11 0.1393, C13 0.1388, H26 0.1079
C13: C12 0.1388, C14 0.1393, H27 0.1081
C14: C9 0.1389, C13 0.1393, H28 0.1078

Double bond: C4=O5
Aromatic bonds: C9:C10, C9:C14, C10:C11, C11:C12, C12:C13, C13:C14

SMILES: CCNC(=O)[C@H](N)Oc1ccccc1

C1: at (0.2769, 0.0097, 0.1026)
O2: at (0.1575, 0.0855, 0.0979)
C3: at (0.0395, 0.0038, 0.0987)
C4: at (-0.0750, 0.0949, 0.1311)
C5: at (-0.1966, 0.0809, 0.0782)
C6: at (-0.2328, -0.0283, -0.0181)
C7: at (-0.1235, -0.1345, -0.0264)
C8: at (0.0155, -0.0698, -0.0335)
B9: at (0.0326, 0.0219, -0.1623)
O10: at (0.1037, 0.1376, -0.1638)
O11: at (-0.0245, -0.0216, -0.2785)
H12: at (0.2765, -0.0571, 0.1892)
H13: at (0.3588, 0.0803, 0.1120)
H14: at (0.2912, -0.0495, 0.0121)
H15: at (0.0519, -0.0696, 0.1795)
H16: at (-0.0536, 0.1748, 0.2010)
H17: at (-0.2740, 0.1517, 0.1050)
H18: at (-0.3274, -0.0737, 0.0120)
H19: at (-0.2501, 0.0150, -0.1170)
H20: at (-0.1289, -0.1985, 0.0621)
H21: at (-0.1393, -0.1979, -0.1135)
H22: at (0.0892, -0.1504, -0.0427)
H23: at (0.1371, 0.1562, -0.0749)
H24: at (-0.0053, 0.0386, -0.3509)

Bonds of each atom but hydrogen, with their lengths:
C1: O2 0.1415, H12 0.1094, H13 0.1085, H14 0.1091
O2: C1 0.1415, C3 0.1435
C3: O2 0.1435, C4 0.1499, C8 0.1532, H15 0.1099
C4: C3 0.1499, C5 0.1333, H16 0.1083
C5: C4 0.1333, C6 0.1500, H17 0.1083
C6: C5 0.1500, C7 0.1526, H18 0.1092, H19 0.1093
C7: C6 0.1526, C8 0.1535, H20 0.1093, H21 0.1089
C8: C3 0.1532, C7 0.1535, B9 0.1590, H22 0.1096
B9: C8 0.1590, O10 0.1358, O11 0.1366
O10: B9 0.1358, H23 0.0968
O11: B9 0.1366, H24 0.0961

Double bond: C4=C5

SMILES: CO[C@H]1C=CCC[C@H]1B(O)O